Enthalpies of isomers of C5H11NOS, calculated (isolated molecules, 298.15 K, ±0.8 kJ/mol)

isomer: relative enthalpy (kJ/mol)
COC/N=C\CSC: 17
COC/N=C/CSC: 0